Calculated bond strengths (gas phase, 298.15 K, some bonds left out, machine-learned potential, ±1.9 kJ/mol)

**C=COCC**

bond: radicals formed | bond dissociation enthalpy (kJ/mol)
C-O: C=C[O] + [CH2]C | 277.0
C-C: [CH2]OC=C + [CH3] | 374.5
C-H: C=CO[CH]C + [H] | 405.5
C-O: [CH]=C + CC[O] | 423.7
C-H: [CH2]COC=C + [H] | 429.8
C-H: C=[C]OCC + [H] | 458.8
C-H: [CH]=COCC + [H] | 478.0

**O=C1OCCC1[SiH3]**

C-Si: O=C1[CH]CCO1 + [SiH3] | 337.1
C-H: O=C1OCC[C]1[SiH3] + [H] | 385.0
Si-H: O=C1OCCC1[SiH2] + [H] | 387.1
C-H: O=C1OC[CH]C1[SiH3] + [H] | 404.9
C-H: O=C1O[CH]CC1[SiH3] + [H] | 405.0

**CC(C)(C)c1cnoc1**

C-H: [CH2]C(C)(C)c1cnoc1 + [H] | 430.7
C-C: C[C](C)C + [c]1cnoc1 | 454.0
C-H: CC(C)(C)c1[c]noc1 + [H] | 486.1
C-H: CC(C)(C)c1[c]onc1 + [H] | 495.5

**COC1CCC(=O)N1**

C-O: [CH3] + [O]C1CCC(=O)N1 | 355.8
C-O: C[O] + O=C1CC[CH]N1 | 357.3
C-H: CO[C]1CCC(=O)N1 + [H] | 397.7
C-H: COC1C[CH]C(=O)N1 + [H] | 402.5
C-H: [CH2]OC1CCC(=O)N1 + [H] | 404.0
C-H: COC1[CH]CC(=O)N1 + [H] | 415.6
N-H: COC1CCC(=O)[N]1 + [H] | 463.4

**COCNOC(C)=O**

N-O: COC[NH] + CC([O])=O | 242.3
C-O: COCN[O] + C[C]=O | 294.6
C-N: [CH2]OC + CC(=O)O[NH] | 318.3
C-O: [CH3] + CC(=O)ONC[O] | 354.4
C-O: C[O] + [CH2]NOC(C)=O | 359.2
N-H: COC[N]OC(C)=O + [H] | 383.8
C-C: COCNO[C]=O + [CH3] | 398.2
C-H: [CH2]OCNOC(C)=O + [H] | 407.5
C-H: [CH2]C(=O)ONCOC + [H] | 413.2

**C=CCN1CCN=N1**

C-N: [CH2]C=C + C1CN=N[N]1 | 268.4
C-H: C=C[CH]N1CCN=N1 + [H] | 334.0
C-H: C=CCN1C[CH]N=N1 + [H] | 344.2
C-H: C=CCN1[CH]CN=N1 + [H] | 377.6
C-C: [CH]=C + [CH2]N1CCN=N1 | 390.8
C-H: C=[C]CN1CCN=N1 + [H] | 456.5
C-H: [CH]=CCN1CCN=N1 + [H] | 465.7